# Geometry (computed, gas phase, Å, at the energy minimum)

## CC(=O)NCC(=O)c1ccc(N)cc1, C10H12N2O2

26
CC(=O)NCC(=O)c1ccc(N)cc1 C10H12N2O2
C 0.4680 -0.9907 0.0929
N 0.1637 -5.0514 -0.8894
H 1.0204 -5.5765 -0.8870
H -1.4389 1.0649 0.4552
C -0.7211 -2.8052 -0.9761
C 1.3772 -3.2299 0.1350
H 2.1538 -3.9205 0.4369
C -0.5050 5.0939 0.7861
C -0.9637 3.7604 0.2522
O -2.0023 3.6310 -0.3769
C -0.4791 1.3936 0.0491
C 1.4661 -1.8939 0.4715
C -0.6254 -1.4668 -0.6344
H 0.7088 2.8046 1.0246
H -0.4377 -5.2836 -1.6601
H -0.5845 1.3765 -1.0385
H 0.4331 5.0328 1.3329
C 0.2808 -3.7043 -0.5976
H -1.5753 -3.1623 -1.5359
C 0.6120 0.4289 0.4705
O 1.5733 0.8351 1.1000
H -1.4142 -0.7951 -0.9428
H -1.2790 5.4910 1.4382
N -0.1509 2.7101 0.5103
H -0.3908 5.7794 -0.0505
H 2.3106 -1.5220 1.0338

Rotational constants (GHz): 2.256, 0.264, 0.237

## CC(=O)OC(=O)CBr, C4H5BrO3

13
CC(=O)OC(=O)CBr C4H5BrO3
H -0.5854 -2.0429 -0.6421
C 0.3933 0.6418 -0.6402
C 0.5525 -1.1491 0.9430
H 1.1880 2.5609 -0.2118
H -0.7742 -2.7885 0.9785
C -0.6675 -1.8657 0.4234
O 1.3428 -1.6619 1.6720
C 0.2811 2.1296 -0.6290
H 0.1171 2.4872 -1.6384
H -0.5494 2.4143 0.0142
O 0.2737 -0.0826 -1.5846
Br -2.2792 -0.8269 0.6967
O 0.7072 0.1837 0.6184

Rotational constants (GHz): 1.781, 1.084, 0.798

## CC(=O)OC(=O)CC(=O)O, C5H6O5

16
CC(=O)OC(=O)CC(=O)O C5H6O5
C 1.3208 1.0311 -0.2089
H -3.1767 -0.6569 0.3585
C 1.5393 -0.4030 -0.6122
H -2.4409 0.9427 0.3672
C 0.3563 -1.0853 -1.2535
O 0.4472 -1.7205 -2.2588
H 2.2584 2.4636 0.5294
O -0.8910 -0.9335 -0.6932
H 1.8433 -0.9559 0.2744
H -2.6244 0.0554 1.9027
O 0.3002 1.6581 -0.3131
H 2.3531 -0.4458 -1.3324
C -2.4254 -0.0373 0.8416
O -0.2445 -0.8381 1.4749
O 2.4547 1.5494 0.2878
C -1.0705 -0.6240 0.6355

Rotational constants (GHz): 1.687, 1.239, 0.878

## CC(=O)OC(=O)CC(C)C, C7H12O3

22
CC(=O)OC(=O)CC(C)C C7H12O3
H -0.1889 -0.0485 3.3865
C -0.3360 -0.2446 0.6575
H 0.6661 -0.5599 0.3634
C -0.2805 1.0249 1.4983
C 0.1089 -1.1843 -2.2228
O 0.9207 -0.3015 -2.1541
H 1.0936 -2.3538 -3.6888
H -0.7729 -1.0721 1.2253
C -1.1756 -0.1120 -0.5759
H -0.6854 -2.3819 -3.7819
H 1.3875 0.3640 2.7072
H 0.5121 3.0324 1.3694
H -1.3059 1.3610 1.6650
O -1.0256 -1.1967 -1.4748
C 0.1745 -2.3826 -3.1156
C 0.3641 0.7186 2.8438
H 0.0176 2.3645 -0.1866
H 1.5084 1.8101 0.5761
H 0.1284 -3.2894 -2.5167
O -1.9944 0.7155 -0.8092
H 0.4024 1.6120 3.4658
C 0.4810 2.1243 0.7682

Rotational constants (GHz): 2.513, 0.710, 0.678

## CC(=O)OC(=O)CC(N)=O, C5H7NO4

17
CC(=O)OC(=O)CC(N)=O C5H7NO4
O -2.3903 1.3931 0.5471
C -0.5967 -2.6090 -0.6916
H -0.2215 2.5252 0.2551
C -1.4296 0.8216 0.1268
H 1.8488 2.6668 1.1744
N 1.9428 1.6737 1.2542
C 1.0258 0.8182 0.7444
H -1.5890 -3.0148 -0.5116
O 1.1097 -0.3867 0.8804
H -0.0196 -2.6938 0.2270
H 0.1976 1.4507 -1.0955
H 2.7211 1.2882 1.7570
H -0.1028 -3.1387 -1.4978
O -0.1901 -0.6029 -1.9608
C -0.6924 -1.1611 -1.0301
C -0.0870 1.4899 -0.0451
O -1.5269 -0.5204 -0.1340

Rotational constants (GHz): 1.779, 1.169, 0.858

## CC(=O)OC(=O)CC=O, C5H6O4

15
CC(=O)OC(=O)CC=O C5H6O4
C -0.6795 1.8298 0.0734
O 2.6559 0.7445 -0.2456
O 1.0288 -0.6736 0.2019
C 1.4851 0.5217 -0.3041
H 1.0348 2.4409 -1.0259
H 0.1600 -2.8495 1.1581
O -0.9546 1.2316 1.0828
C 0.4860 1.5201 -0.8320
H -1.2943 2.6807 -0.2630
H -1.5162 -2.7045 0.5517
O -0.7534 -0.9469 -1.1697
H -0.8917 -1.5891 1.7946
H 0.0739 1.1692 -1.7786
C -0.6451 -2.1646 0.9038
C -0.1898 -1.2104 -0.1473

Rotational constants (GHz): 2.151, 1.571, 1.179